Deprotonation enthalpies, computed (gas phase, 298.15 K, ±0.02 eV)

CC(=O)Oc1cc(N)[nH]n1:

{"ion_formed": "CC(=O)Oc1cc(N)[n-]n1", "atom": "N", "deprotonation_enthalpy_ev": 14.860}
{"ion_formed": "CC(=O)Oc1cc([NH-])[nH]n1", "atom": "N", "deprotonation_enthalpy_ev": 15.248}
{"ion_formed": "[CH2-]C(=O)Oc1cc(N)[nH]n1", "atom": "C", "deprotonation_enthalpy_ev": 15.829}

CC(=O)Oc1cc(O)[nH]n1:

{"ion_formed": "CC(=O)Oc1cc([O-])[nH]n1", "atom": "O", "deprotonation_enthalpy_ev": 14.330}
{"ion_formed": "CC(=O)Oc1cc(O)[n-]n1", "atom": "N", "deprotonation_enthalpy_ev": 14.668}
{"ion_formed": "[CH2-]C(=O)Oc1cc(O)[nH]n1", "atom": "C", "deprotonation_enthalpy_ev": 15.773}

CC(=O)Oc1cc(O)n[nH]1:

{"ion_formed": "CC(=O)Oc1cc(O)n[n-]1", "atom": "N", "deprotonation_enthalpy_ev": 14.796}
{"ion_formed": "CC(=O)Oc1cc([O-])n[nH]1", "atom": "O", "deprotonation_enthalpy_ev": 15.197}
{"ion_formed": "[CH2-]C(=O)Oc1cc(O)n[nH]1", "atom": "C", "deprotonation_enthalpy_ev": 15.244}

CC(=O)Oc1cc(OC(C)=O)[nH]n1:

{"ion_formed": "CC(=O)Oc1cc(OC(C)=O)[n-]n1", "atom": "N", "deprotonation_enthalpy_ev": 14.646}
{"ion_formed": "[CH2-]C(=O)Oc1cc(OC(C)=O)n[nH]1", "atom": "C", "deprotonation_enthalpy_ev": 15.080}
{"ion_formed": "[CH2-]C(=O)Oc1cc(OC(C)=O)[nH]n1", "atom": "C", "deprotonation_enthalpy_ev": 15.699}

CC(=O)Oc1cc(S)[nH]n1:

{"ion_formed": "CC(=O)Oc1cc([S-])[nH]n1", "atom": "S", "deprotonation_enthalpy_ev": 14.106}
{"ion_formed": "CC(=O)Oc1cc(S)[n-]n1", "atom": "N", "deprotonation_enthalpy_ev": 14.636}
{"ion_formed": "[CH2-]C(=O)Oc1cc(S)[nH]n1", "atom": "C", "deprotonation_enthalpy_ev": 15.671}

CC(=O)Oc1cc([N+](=O)[O-])[nH]n1:

{"ion_formed": "CC(=O)Oc1cc([N+](=O)[O-])[n-]n1", "atom": "N", "deprotonation_enthalpy_ev": 14.069}
{"ion_formed": "[CH2-]C(=O)Oc1cc([N+](=O)[O-])[nH]n1", "atom": "C", "deprotonation_enthalpy_ev": 15.316}